Computed proton affinities (isolated molecules, 298.15 K, ±2 kJ/mol)

CSC(C)(C)CC(C)=O

ion formed: atom | proton affinity (kJ/mol)
- C[SH+]C(C)(C)CC(C)=O: S | 893

CSC(C)(C)CC(C)C

- C[SH+]C(C)(C)CC(C)C: S | 872

CSC(C)(C)CC1CC1

- C[SH+]C(C)(C)CC1CC1: S | 878

CSC(C)(C)CCN

- CSC(C)(C)CC[NH3+]: N | 961

CSC(C)(C)CCO

- C[SH+]C(C)(C)CCO: S | 898

CSC(C)(C)CCl

- C[SH+]C(C)(C)CCl: S | 854

CSC(C)(C)CN(C)C

- CSC(C)(C)C[NH+](C)C: N | 986

CSC(C)(C)CS

- C[SH+]C(C)(C)CS: S | 864